Molecules in contact, computed (gas phase, best geometry found, against the relaxed molecules far apart, from a machine-learned potential, ±0.1 kcal/mol)

{"pair": "O=C=CCBr with CC", "binding_energy_kcal_per_mol": 2.5, "closest_contact": "H···H 2.42 Å"}
{"pair": "CP with NN", "binding_energy_kcal_per_mol": 3.5, "closest_contact": "P···H 2.76 Å"}
{"pair": "CN with CBr", "binding_energy_kcal_per_mol": 4.0, "closest_contact": "N···H 2.41 Å"}
{"pair": "CCCCO with Cc1ccccc1", "binding_energy_kcal_per_mol": 4.7, "closest_contact": "H···C 2.48 Å"}
{"pair": "NC/C=C/CS with CC=O", "binding_energy_kcal_per_mol": 5.4, "closest_contact": "H···O 2.33 Å"}
{"pair": "NN with C=CC=O", "binding_energy_kcal_per_mol": 5.6, "closest_contact": "H···O 2.15 Å"}
{"pair": "C=NC(=O)CC with CBr", "binding_energy_kcal_per_mol": 6.3, "closest_contact": "O···H 2.27 Å"}
{"pair": "C#CC[S@@](C)=O with Nc1ccccc1", "binding_energy_kcal_per_mol": 8.7, "closest_contact": "O···H 2.19 Å"}
{"pair": "N[C@@H]([SiH3])C(=O)O with CC#N", "binding_energy_kcal_per_mol": 9.2, "closest_contact": "H···N 2.30 Å"}
{"pair": "C1CCOC1 with O=c1cc[nH]c(=O)[nH]1", "binding_energy_kcal_per_mol": 9.9, "closest_contact": "O···H 1.77 Å"}
{"pair": "C=C/C=N/CF with O=c1cc[nH]c(=O)[nH]1", "binding_energy_kcal_per_mol": 10.6, "closest_contact": "N···H 1.89 Å"}
{"pair": "C#C/C(C)=N/O with O=c1cc[nH]c(=O)[nH]1", "binding_energy_kcal_per_mol": 16.6, "closest_contact": "H···O 1.74 Å"}